Conformers, calculated (gas phase, atoms numbered as in the SMILES, hydrogens last, ±0.004 eV)

C1CC[C@@H]2SCC[C@H]3NCC[C@]23CC1

conformer	shape	ΔE (eV)
1	differs in other angles	0.000
2	differs in other angles	0.069
3	differs in other angles	0.087

N#CC[C@@H](F)CCc1ccccc1

conformer	shape	ΔE (eV)
1	C2-C3-C4-F5 175°; C3-C4-C6-C7 -180°; C4-C6-C7-C8 -62°; C6-C7-C8-C9 105°	0.000
2	C2-C3-C4-F5 -68°; C3-C4-C6-C7 179°; C4-C6-C7-C8 -61°; C6-C7-C8-C9 100°	0.012
3	C2-C3-C4-F5 173°; C3-C4-C6-C7 178°; C4-C6-C7-C8 177°; C6-C7-C8-C9 87°	0.030
4	C2-C3-C4-F5 62°; C3-C4-C6-C7 -179°; C4-C6-C7-C8 -62°; C6-C7-C8-C9 101°	0.033
5	C2-C3-C4-F5 178°; C3-C4-C6-C7 -71°; C4-C6-C7-C8 66°; C6-C7-C8-C9 -122°	0.037

c1cc(CNc2ccc[nH]2)cc(CNC2CCCCCC2)c1

conformer	shape	ΔE (eV)
1	C2-C3-C4-N5 -164°; C3-C4-N5-C6 68°; C4-N5-C6-C7 -1°; C11-C12-C13-N14 -31°; C12-C13-N14-C15 -73°	0.000
2	C2-C3-C4-N5 56°; C3-C4-N5-C6 74°; C4-N5-C6-C7 105°; C11-C12-C13-N14 134°; C12-C13-N14-C15 -51°	0.018
3	C2-C3-C4-N5 -129°; C3-C4-N5-C6 74°; C4-N5-C6-C7 109°; C11-C12-C13-N14 132°; C12-C13-N14-C15 -69°	0.026
4	C2-C3-C4-N5 70°; C3-C4-N5-C6 64°; C4-N5-C6-C7 88°; C11-C12-C13-N14 -138°; C12-C13-N14-C15 173°	0.063
5	C2-C3-C4-N5 60°; C3-C4-N5-C6 70°; C4-N5-C6-C7 99°; C11-C12-C13-N14 -149°; C12-C13-N14-C15 -180°	0.117

C#C/C=C(/C)CC

conformer	shape	ΔE (eV)
1	C3-C4-C6-C7 -101°	0.000
2	C3-C4-C6-C7 1°	0.133

C#C/C=C(\C)CC

conformer	shape	ΔE (eV)
1	C3-C4-C6-C7 1°	0.000
2	C3-C4-C6-C7 113°	0.006

COC(=O)c1cc(S(C)(=O)=O)on1

conformer	shape	ΔE (eV)
1	C1-O2-C3-O4 0°; O2-C3-C5-C6 -180°; C6-C7-S8-C9 118°	0.000
2	C1-O2-C3-O4 0°; O2-C3-C5-C6 0°; C6-C7-S8-C9 116°	0.042
3	C1-O2-C3-O4 0°; O2-C3-C5-C6 180°; C6-C7-S8-C9 -180°	0.085